Enthalpies of isomers, computed (gas phase, 298.15 K)

**C8H10O2S2 (±0.9 kJ/mol)**

isomer: enthalpy above the lowest of these (kJ/mol)
CS(=O)(=O)C/C=C/c1cccs1: 0
CS(=O)(=O)C/C=C\c1cccs1: 9

**C8H8N2O (±2 kJ/mol)**

C=Cc1ccncc1C(N)=O: 0
C=Cc1nccc(C(C)=O)n1: 40
C#Cc1ccc(NC(C)=O)[nH]1: 107
C=Cc1ccc(C(C)=O)nn1: 133
CC#Cc1cc(C(C)=O)[nH]n1: 167
C#CCc1cc([C@@H]2CO2)n[nH]1: 320

**C7H14BFO2 (±0.9 kJ/mol)**

OB(O)[C@H]1CC[C@H](CF)CC1: 0
OB(O)[C@H]1CC[C@@H](CF)CC1: 1

**C9H13F3O (±1 kJ/mol)**

CC[C@@H]1CCC(=O)[C@H](C(F)(F)F)C1: 0
CC[C@@H]1CCC(=O)[C@@H](C(F)(F)F)C1: 3

**C9H14O4 (±1 kJ/mol)**

CC(=O)O[C@@H]1C[C@H](CO)CCC1=O: 0
CC(=O)O[C@@H]1C[C@@H](CO)CCC1=O: 8

**C11H12N2 (±1 kJ/mol)**

CC/C(=N\C)c1ccc(C#N)cc1: 0
CC/C(=N/C)c1ccc(C#N)cc1: 4

**C7H11NO3 (±0.9 kJ/mol)**

C=C(C)[C@@H](N[C@H]1CO1)C(=O)O: 0
C=C(C)[C@@H](N[C@@H]1CO1)C(=O)O: 2

**C14H16F2 (±1.1 kJ/mol)**

Cc1ccc([C@@H]2C=CCC[C@H]2C(F)F)cc1: 0
Cc1ccc([C@@H]2C=CCC[C@@H]2C(F)F)cc1: 3